## Conformers of NCc1ccc(OC(F)(F)F)cc1 (computed, isolated molecules, atoms numbered as in the SMILES, hydrogens last, from a machine-learned potential, ±0.1 kcal/mol)

| conformer | shape | ΔE (kcal/mol) |
| --- | --- | --- |
| 1 | H14-N1-C2-C3 58°; N1-C2-C3-C4 84°; C5-C6-O7-C8 -94°; C6-O7-C8-F9 -180° | 0.00 |
| 2 | H14-N1-C2-C3 175°; N1-C2-C3-C4 -43°; C5-C6-O7-C8 177°; C6-O7-C8-F9 -59° | 0.17 |
| 3 | H14-N1-C2-C3 58°; N1-C2-C3-C4 -89°; C5-C6-O7-C8 -1°; C6-O7-C8-F9 -61° | 0.51 |
| 4 | H14-N1-C2-C3 60°; N1-C2-C3-C4 -88°; C5-C6-O7-C8 -144°; C6-O7-C8-F9 -75° | 0.68 |